**Reaction thermochemistry, computed (isolated molecules, 298.15 K, machine-learned potential, ±0.7 kcal/mol)**

reaction	type	heat of reaction (kcal/mol)	Gibbs energy of reaction (kcal/mol)
CC(=O)Nc1ccc2nc(Br)[nH]c2c1 + methane, C ⇌ ethane, CC + O=CNc1ccc2nc(Br)[nH]c2c1	exchange of groups with methane	8.7	8.5
O=[N+]([O-])c1cccc2ccc(CO)cc12 + methane, C ⇌ methanol, CO + Cc1ccc2cccc([N+](=O)[O-])c2c1	exchange of groups with methane	4.5	2.3
COP(C)(=O)OCCCO + methane, C ⇌ CCCOP(C)(=O)OC + methanol, CO	exchange of groups with methane	10.8	7.6
O=[N+]([O-])COCS + chlorine, ClCl ⇌ O=[N+]([O-])C(Cl)OCS + hydrogen chloride, Cl	chlorination of a saturated carbon	-24.0	-23.3
CC(O)N=[N+]=[N-] + methane, C ⇌ ethane, CC + [N-]=[N+]=NCO	exchange of groups with methane	8.0	7.0
C#CC1CN(S)CCO1 + chlorine, ClCl ⇌ C#CC1OCCN(S)C1Cl + hydrogen chloride, Cl	chlorination of a saturated carbon	-32.1	-31.3
CS(=O)(=O)c1nnoc1C=O + methylamine, CN ⇌ CN=Cc1onnc1S(C)(=O)=O + water, O	imine formation with methylamine	-8.9	-7.4
COC(=O)c1cnc(S(C)(=O)=O)nc1 + water, O ⇌ methanol, CO + CS(=O)(=O)c1ncc(C(=O)O)cn1	hydrolysis of the C(=O)-O bond	5.7	4.4
O=[N+]([O-])COCO + chlorine, ClCl ⇌ O=[N+]([O-])COC(O)Cl + hydrogen chloride, Cl	chlorination of a saturated carbon	-31.1	-30.7
NC(=O)CN(C=O)CCC(=O)O ⇌ CCN(C=O)CC(N)=O + carbon dioxide, O=C=O	loss of carbon dioxide	-7.2	-18.0
CC(=O)C(=O)CN(C)C + methanol, CO ⇌ COC(O)(CN(C)C)C(C)=O	addition of methanol to the carbonyl group	-14.7	-1.0
CC(C)(C)C1CCN(Br)C(=O)C1 + methane, C ⇌ ethane, CC + CC(C)C1CCN(Br)C(=O)C1	exchange of groups with methane	4.0	2.5